## Reaction enthalpies from bond strengths (calculated, isolated molecules, 298.15 K, bond dissociation enthalpies in kJ/mol, from a machine-learned potential, ±2 kJ/mol)

CSCC#CCN(C)C + Br → CN(C)CBr + C#CCSC: ΔH 4.1 kJ/mol
  broken: C-C in CSCC#CCN(C)C 486.4, Br-H in Br 364.7
  formed: C-Br in CN(C)CBr 289.7, C-H in C#CCSC 557.3

CSCC#CCO + CCl → CCSC + OCC#CCl: ΔH 35.1 kJ/mol
  broken: C-C in CSCC#CCO 486.6, C-Cl in CCl 349.7
  formed: C-C in CCSC 342.5, C-Cl in OCC#CCl 458.7

CSCC#CCOC(C)=O + S → CC(=O)OS + CC#CCSC: ΔH 59.6 kJ/mol
  broken: O-C in CSCC#CCOC(C)=O 314.0, S-H in S 380.5
  formed: O-S in CC(=O)OS 255.4, C-H in CC#CCSC 379.5

FC(F)(F)CC#CCBr + [H][H] → FC(F)F + CC#CCBr: ΔH -27.2 kJ/mol
  broken: C-C in FC(F)(F)CC#CCBr 363.3, H-H in [H][H] 435.4
  formed: C-H in FC(F)F 446.1, C-H in CC#CCBr 379.8